# Isomers (computed, isolated molecules, 298.15 K, from a machine-learned potential, ±0.3 kcal/mol)

## C12H18N4O3

isomer                                              enthalpy above the lowest of these (kcal/mol)
O=C(Nc1cnon1)[C@@H]1NC[C@H]2CC[C@@H](CO)C[C@H]21    3.3
O=C(Nc1cnon1)[C@@H]1NC[C@@H]2CC[C@H](CO)C[C@H]21    1.4
O=C(Nc1cnon1)[C@@H]1NC[C@@H]2CC[C@@H](CO)C[C@@H]21  0.6
O=C(Nc1cnon1)[C@@H]1NC[C@@H]2CC[C@@H](CO)C[C@H]21   0.0

## C2H8BNOSi

isomer          enthalpy above the lowest of these (kcal/mol)
NC(=O)CB[SiH3]  12.0
NC(=O)BC[SiH3]  0.0

## C4H12O2Si

isomer                     enthalpy above the lowest of these (kcal/mol)
COC(C)([SiH3])OC           32.3
CC[C@@](O)([SiH3])OC       21.5
CC[C@@H](O)[C@H](O)[SiH3]  15.1
CCC(O)(O)C[SiH3]           0.0